Vibrations (calculated, isolated molecules, harmonic)

CCOc1cnnn1P(C)C, C6H12N3OP:

Frequencies (harmonic, cm-1): 32, 76, 82, 100, 112, 192, 197, 208, 239, 247, 259, 303, 351, 360, 455, 534, 693, 698, 706, 728, 748, 781, 831, 837, 887, 913, 924, 978, 991, 1051, 1099, 1123, 1153, 1184, 1191, 1291, 1310, 1316, 1331, 1355, 1403, 1430, 1457, 1469, 1470, 1476, 1486, 1494, 1510, 1531, 1609, 3027, 3038, 3038, 3055, 3072, 3127, 3128, 3136, 3143, 3143, 3144, 3288
Zero-point energy: 487.7 kJ/mol
Entropy at 298.15 K (vibrations below 60 cm^-1 counted as 60): 465.0 J/(mol K)
Rotational constants (GHz): 1.455, 0.649, 0.511

CCOc1cnnnc1C#CN(C(C)=O)[C@H](O)[C@H]1OCCCS1, C14H18N4O4S:

Frequencies (harmonic, cm-1): 12, 13, 27, 32, 61, 68, 76, 90, 109, 116, 130, 139, 168, 185, 190, 201, 240, 262, 288, 296, 308, 344, 359, 364, 376, 406, 420, 440, 465, 481, 485, 496, 513, 551, 579, 590, 609, 611, 618, 642, 687, 758, 795, 798, 800, 825, 848, 861, 872, 921, 928, 932, 985, 997, 1008, 1037, 1061, 1062, 1062, 1082, 1092, 1116, 1124, 1134, 1154, 1178, 1202, 1214, 1218, 1242, 1252, 1298, 1310, 1315, 1323, 1347, 1348, 1354, 1387, 1393, 1406, 1410, 1414, 1422, 1428, 1458, 1469, 1474, 1476, 1484, 1486, 1496, 1511, 1523, 1529, 1571, 1595, 1746, 2311, 3021, 3040, 3047, 3053, 3055, 3059, 3096, 3106, 3114, 3120, 3123, 3127, 3128, 3134, 3145, 3178, 3212, 3763
Zero-point energy: 845.8 kJ/mol
Entropy at 298.15 K (vibrations below 60 cm^-1 counted as 60): 667.0 J/(mol K)
Rotational constants (GHz): 0.374, 0.137, 0.113

CCOc1cnnnc1Oc1cncnc1, C9H9N5O2:

Frequencies (harmonic, cm-1): 22, 37, 66, 74, 119, 127, 155, 227, 255, 258, 292, 335, 380, 418, 455, 477, 491, 604, 624, 636, 637, 692, 734, 787, 798, 837, 853, 910, 916, 928, 960, 975, 1005, 1054, 1055, 1086, 1135, 1139, 1148, 1188, 1196, 1216, 1242, 1263, 1308, 1315, 1355, 1365, 1408, 1436, 1446, 1468, 1477, 1495, 1510, 1527, 1588, 1608, 1619, 1630, 3029, 3057, 3078, 3139, 3147, 3187, 3192, 3202, 3222
Zero-point energy: 488.1 kJ/mol
Entropy at 298.15 K (vibrations below 60 cm^-1 counted as 60): 490.8 J/(mol K)
Rotational constants (GHz): 0.970, 0.311, 0.251

CCOc1cnoc1, C5H7NO2:

Frequencies (harmonic, cm-1): 78, 105, 158, 248, 346, 356, 444, 595, 660, 728, 767, 834, 880, 907, 912, 929, 1034, 1099, 1133, 1151, 1191, 1215, 1301, 1309, 1396, 1419, 1457, 1487, 1494, 1511, 1532, 1672, 3011, 3052, 3056, 3138, 3143, 3263, 3293
Zero-point energy: 312.8 kJ/mol
Entropy at 298.15 K (vibrations below 60 cm^-1 counted as 60): 357.5 J/(mol K)
Rotational constants (GHz): 7.454, 1.136, 0.998

CCOc1cnoc1C#C[C@H](C)c1nnno1, C10H10N4O3:

Frequencies (harmonic, cm-1): 16, 37, 42, 61, 72, 97, 106, 155, 168, 177, 235, 253, 272, 297, 329, 348, 373, 422, 453, 489, 533, 618, 631, 676, 682, 687, 712, 740, 771, 831, 881, 899, 924, 951, 966, 971, 1025, 1050, 1077, 1082, 1097, 1128, 1142, 1178, 1183, 1202, 1268, 1285, 1313, 1323, 1396, 1406, 1419, 1425, 1441, 1470, 1496, 1504, 1506, 1507, 1519, 1520, 1582, 1668, 2314, 3049, 3052, 3054, 3058, 3102, 3137, 3140, 3145, 3153, 3261
Zero-point energy: 523.7 kJ/mol
Entropy at 298.15 K (vibrations below 60 cm^-1 counted as 60): 540.3 J/(mol K)
Rotational constants (GHz): 0.808, 0.267, 0.206

CCOc1cnoc1OC[C@H](CO)c1ncnc2ncncc12, C14H15N5O4:

Frequencies (harmonic, cm-1): 22, 30, 38, 46, 58, 77, 85, 122, 131, 147, 163, 182, 202, 231, 240, 264, 296, 308, 344, 391, 410, 435, 461, 474, 480, 494, 515, 534, 557, 571, 606, 638, 652, 679, 690, 720, 744, 768, 817, 855, 867, 878, 891, 900, 906, 922, 939, 942, 953, 994, 1015, 1019, 1042, 1065, 1083, 1100, 1108, 1118, 1152, 1163, 1183, 1198, 1207, 1226, 1259, 1266, 1295, 1302, 1317, 1328, 1334, 1366, 1370, 1384, 1402, 1410, 1417, 1418, 1429, 1438, 1442, 1470, 1494, 1499, 1501, 1503, 1509, 1518, 1536, 1595, 1612, 1640, 1700, 3038, 3043, 3044, 3058, 3078, 3110, 3112, 3125, 3134, 3138, 3164, 3192, 3195, 3243, 3804
Zero-point energy: 775.1 kJ/mol
Entropy at 298.15 K (vibrations below 60 cm^-1 counted as 60): 609.0 J/(mol K)
Rotational constants (GHz): 0.316, 0.306, 0.236